Distorted molecules, calculated positions (nm), displacements from the relaxed shape (nm), forces (kJ/mol/nm, ±9) and work on the way back, half of force times distance (kJ/mol). Atoms in the order of the SMILES, hydrogens last

# C#CC/C(C)=C/[C@@H]1CO1

{"atoms": ["C", "C", "C", "C", "C", "C", "C", "C", "O", "H", "H", "H", "H", "H", "H", "H", "H", "H", "H"],
 "positions": [[-0.0725, -0.2469, -0.2195], [-0.0851, -0.2181, -0.1116], [-0.1097, -0.174, 0.0209], [-0.0454, -0.0336, 0.0673], [-0.068, 0.0017, 0.2107], [0.0357, 0.0194, -0.0205], [0.1135, 0.1467, 0.0061], [0.1359, 0.2368, -0.1143], [0.2478, 0.1564, -0.0509], [-0.0486, -0.2866, -0.3195], [-0.0885, -0.2413, 0.0956], [-0.2221, -0.1493, 0.0362], [-0.1803, 0.0212, 0.2106], [-0.0461, -0.0823, 0.2758], [-0.0198, 0.0961, 0.2299], [0.057, -0.0145, -0.1181], [0.1089, 0.1928, 0.1013], [0.1568, 0.3432, -0.0869], [0.1209, 0.2204, -0.204]],
 "displacements": [[-0.0053, 0.0064, 0.0044], [0.0026, -0.0037, 0.0002], [0.0023, -0.007, -0.0032], [-0.0042, 0.0054, 0.0046], [0.003, -0.0021, 0.0075], [-0.0027, -0.0065, 0.0024], [0.002, -0.0041, 0.0021], [-0.0097, -0.0048, -0.0084], [0.0029, -0.0002, -0.0014], [0.0004, 0.0019, 0.0029], [-0.0058, 0.004, 0.001], [-0.0026, 0.0038, -0.0021], [-0.0024, -0.0012, -0.0049], [-0.0018, -0.0066, 0.0027], [-0.002, 0.0024, -0.0026], [0.0036, 0.0008, 0.0039], [0.0055, -0.0014, -0.0015], [-0.0015, -0.004, -0.0011], [0.006, 0.005, 0.0025]],
 "forces": [[1835.0, -3470.0, -10919.0], [-1162.0, 2568.0, 8799.0], [-2549.0, 4242.0, 1040.0], [-103.0, -3658.0, -718.0], [-2210.0, 464.0, -1593.0], [1959.0, 2983.0, 809.0], [213.0, -267.0, -2837.0], [3484.0, 2332.0, 10753.0], [-1835.0, 54.0, -488.0], [-451.0, 651.0, 1216.0], [670.0, -1774.0, 1443.0], [1358.0, -751.0, -475.0], [1140.0, -193.0, 681.0], [197.0, 255.0, 193.0], [249.0, -41.0, 679.0], [-250.0, -799.0, -814.0], [-232.0, 416.0, 692.0], [-546.0, -871.0, -467.0], [-1767.0, -2139.0, -7995.0]],
 "work": [[40.0], [5.4], [19.4], [11.3], [9.8], [11.4], [2.2], [67.7], [2.3], [-2.3], [4.8], [2.7], [2.9], [0.8], [1.2], [2.4], [1.4], [-2.4], [20.6]]}

Sum of the work: 201.5 kJ/mol. Energy above the relaxed shape: 196.7 kJ/mol

# O=S(=O)(O)OCC1CCC1

{"atoms": ["O", "S", "O", "O", "O", "C", "C", "C", "C", "C", "H", "H", "H", "H", "H", "H", "H", "H", "H", "H"],
 "positions": [[0.1419, 0.062, 0.3203], [0.0739, -0.0525, 0.272], [0.123, -0.182, 0.2844], [-0.0622, -0.0466, 0.3353], [0.0441, -0.0328, 0.1225], [0.0044, 0.0878, 0.0729], [-0.018, 0.0843, -0.0801], [-0.1175, -0.033, -0.1304], [-0.0223, -0.0379, -0.2558], [0.096, 0.0249, -0.1731], [-0.1057, -0.1405, 0.3274], [-0.087, 0.1155, 0.1306], [0.0709, 0.1635, 0.0955], [-0.058, 0.1779, -0.1146], [-0.2143, -0.0023, -0.1469], [-0.1109, -0.1165, -0.0719], [0.0041, -0.1361, -0.2929], [-0.0593, 0.026, -0.3389], [0.1539, -0.0457, -0.1229], [0.156, 0.1032, -0.2187]],
 "displacements": [[-0.0004, 0.003, 0.0033], [-0.0025, 0.0035, 0.0036], [-0.0044, 0.0049, 0.0002], [0.0065, 0.0041, 0.0038], [-0.0027, 0.0075, 0.0064], [0.0021, -0.0028, 0.0022], [0.0048, 0.003, -0.0029], [-0.0019, -0.0039, 0.0022], [-0.0003, 0.0005, -0.0007], [0.0075, -0.0039, -0.0025], [0.0002, -0.0008, -0.001], [0.0016, -0.0006, 0.0054], [-0.0094, 0.0009, 0.0009], [-0.0011, -0.0016, -0.0039], [0.0058, 0.0018, 0.0022], [-0.0021, 0.0024, -0.0004], [0.0056, 0.0011, 0.0026], [-0.0037, -0.0008, -0.0034], [0.0044, -0.0002, -0.0034], [0.0033, 0.0011, -0.0001]],
 "forces": [[59.0, -214.0, -67.0], [2144.0, 1898.0, -215.0], [788.0, -1647.0, 43.0], [-3879.0, -2413.0, 933.0], [923.0, -2518.0, -746.0], [-2855.0, 1741.0, -1067.0], [-428.0, -2586.0, 1310.0], [3396.0, 2927.0, -1683.0], [365.0, -214.0, 166.0], [-2852.0, 2260.0, -516.0], [1058.0, 2486.0, 258.0], [88.0, 8.0, -802.0], [1820.0, 1355.0, 535.0], [161.0, 447.0, -70.0], [-2088.0, 477.0, -343.0], [208.0, -2052.0, 1420.0], [-295.0, -197.0, -303.0], [367.0, -351.0, 629.0], [833.0, -1155.0, 702.0], [187.0, -250.0, -184.0]],
 "work": [[0.4], [-0.3], [5.8], [15.8], [13.1], [6.6], [6.8], [10.8], [0.2], [14.5], [1.0], [2.1], [7.7], [0.3], [6.0], [3.0], [1.3], [1.6], [-0.8], [-0.2]]}

Sum of the work: 95.7 kJ/mol. Energy above the relaxed shape: 94.7 kJ/mol

# CC[C@H]1CC[C@H](N)CC1

{"atoms": ["C", "C", "C", "C", "C", "C", "N", "C", "C", "H", "H", "H", "H", "H", "H", "H", "H", "H", "H", "H", "H", "H", "H", "H", "H", "H"],
 "positions": [[0.0711, 0.1573, -0.2824], [-0.0454, 0.0873, -0.21], [-0.0133, 0.0632, -0.061], [-0.1446, 0.0197, 0.0048], [-0.1174, -0.0194, 0.1533], [-0.0067, -0.12, 0.1767], [0.0131, -0.1342, 0.3152], [0.1212, -0.0622, 0.1092], [0.0917, -0.0319, -0.0416], [0.1605, 0.0951, -0.2868], [0.0483, 0.1821, -0.3842], [0.1012, 0.2371, -0.2366], [-0.0694, -0.0078, -0.259], [-0.1251, 0.1548, -0.2214], [0.0079, 0.1574, -0.0107], [-0.1698, -0.0783, -0.0531], [-0.2245, 0.0781, -0.0067], [-0.2162, -0.058, 0.1965], [-0.0909, 0.0766, 0.2053], [-0.0331, -0.2148, 0.1222], [-0.0628, -0.1661, 0.3544], [0.0959, -0.1953, 0.3287], [0.1516, 0.0312, 0.1568], [0.2014, -0.1384, 0.1154], [0.1937, 0.0111, -0.0798], [0.0719, -0.1211, -0.0936]],
 "displacements": [[-0.0008, 0.0013, 0.0032], [-0.0014, -0.0034, 0.0015], [0.0038, -0.001, 0.0026], [-0.0016, 0.0079, -0.0003], [0.0025, -0.0022, 0.0004], [-0.0009, -0.0041, 0.0043], [-0.0053, 0.0006, 0.0], [0.0009, 0.0005, 0.003], [-0.0066, 0.0015, 0.0002], [0.0017, 0.0046, 0.0036], [0.0045, 0.0014, 0.0038], [-0.0013, -0.0112, -0.0004], [0.0007, -0.0039, 0.0009], [0.0072, 0.0001, -0.0018], [-0.0022, -0.0021, 0.0055], [0.0049, 0.0017, -0.0075], [-0.0003, -0.0057, 0.0002], [-0.0052, -0.0017, -0.0023], [0.0034, 0.0016, -0.0006], [0.0004, -0.0052, 0.0005], [0.0014, 0.0061, -0.0058], [0.0034, 0.0069, -0.001], [0.0018, 0.0025, -0.0018], [-0.0005, -0.004, -0.0036], [0.0034, 0.0054, 0.0054], [-0.0036, 0.0056, 0.0011]],
 "forces": [[-921.0, -4944.0, -2133.0], [2117.0, 83.0, -29.0], [-3317.0, 2154.0, -781.0], [3543.0, -5628.0, 235.0], [-2016.0, 882.0, 6.0], [349.0, 934.0, -2345.0], [5874.0, 1174.0, -1470.0], [-816.0, -974.0, -775.0], [4403.0, 226.0, 1536.0], [-69.0, -295.0, -71.0], [-314.0, 123.0, -531.0], [1286.0, 4694.0, 2706.0], [-39.0, 163.0, 131.0], [-1441.0, 548.0, 128.0], [499.0, 379.0, -231.0], [37.0, 1221.0, 940.0], [-2690.0, 2643.0, -358.0], [1229.0, 525.0, -263.0], [-219.0, -863.0, -73.0], [170.0, 507.0, 336.0], [-4477.0, -2275.0, 2841.0], [-1082.0, 456.0, 367.0], [-1.0, -198.0, 228.0], [-172.0, 530.0, 65.0], [-1748.0, -801.0, 259.0], [-184.0, -1264.0, -719.0]],
 "work": [[6.3], [1.6], [8.4], [25.1], [3.5], [7.1], [15.2], [1.8], [14.2], [0.9], [1.6], [27.7], [0.3], [5.3], [1.6], [2.4], [7.2], [3.3], [1.0], [1.2], [18.3], [0.4], [0.5], [1.1], [4.4], [3.6]]}

Sum of the work: 164.0 kJ/mol. Energy above the relaxed shape: 155.0 kJ/mol

# O=S(=O)(O)OCCF

{"atoms": ["O", "S", "O", "O", "O", "C", "C", "F", "H", "H", "H", "H", "H"],
 "positions": [[-0.0966, -0.1491, -0.1239], [0.0299, -0.158, -0.0748], [0.1085, -0.279, -0.0614], [0.1232, -0.0615, -0.161], [0.0349, -0.0924, 0.0686], [-0.0577, 0.0135, 0.1009], [-0.0089, 0.1487, 0.0578], [-0.0112, 0.1607, -0.0766], [0.0786, 0.0203, -0.1779], [-0.0721, 0.0083, 0.2051], [-0.1524, -0.0121, 0.049], [0.0929, 0.1647, 0.0938], [-0.0734, 0.2294, 0.1021]],
 "displacements": [[0.0023, 0.0021, 0.0005], [-0.0041, -0.0006, 0.0001], [0.0036, -0.0011, 0.0], [-0.0019, 0.0012, -0.0009], [-0.0023, -0.003, 0.0008], [0.0007, 0.0002, 0.0025], [-0.0004, -0.0007, -0.0017], [-0.0007, -0.0028, 0.003], [0.0006, -0.0005, -0.0029], [-0.0018, -0.001, -0.0014], [0.0009, -0.0028, -0.0011], [-0.0011, -0.0004, 0.0015], [0.0002, 0.003, 0.0015]],
 "forces": [[-4430.0, -107.0, -1601.0], [6657.0, -1547.0, 1476.0], [-1828.0, 2056.0, -329.0], [307.0, -1338.0, 546.0], [159.0, 198.0, 187.0], [-797.0, -519.0, -1836.0], [-201.0, 671.0, 2009.0], [-58.0, 170.0, -1328.0], [-589.0, 841.0, -141.0], [-28.0, 8.0, 1146.0], [361.0, 355.0, 411.0], [26.0, -9.0, -145.0], [420.0, -781.0, -396.0]],
 "work": [[5.6], [13.1], [4.4], [1.3], [0.4], [2.6], [1.9], [2.2], [0.2], [0.8], [0.6], [0.1], [1.4]]}

Sum of the work: 34.7 kJ/mol. Energy above the relaxed shape: 33.7 kJ/mol